Isomers (calculated, isolated molecules, 298.15 K, from a machine-learned potential, ±0.2 kcal/mol):

C10H16O2:

{"isomer": "COC(=O)/C=C(\\C(C)C)C1CC1", "enthalpy_above_the_lowest_of_these_kcal_per_mol": 0.0}
{"isomer": "COC(=O)/C=C(/C(C)C)C1CC1", "enthalpy_above_the_lowest_of_these_kcal_per_mol": 1.8}

C17H26BrClN2OS:

{"isomer": "CSc1ncc(C(C)(C)CCl)c2c1[C@H](NO)[C@](Br)(C(C)(C)C)C2", "enthalpy_above_the_lowest_of_these_kcal_per_mol": 0.0}
{"isomer": "CSc1ncc(C(C)(C)CCl)c2c1[C@H](NO)[C@@](Br)(C(C)(C)C)C2", "enthalpy_above_the_lowest_of_these_kcal_per_mol": 0.1}

C14H14O2:

{"isomer": "Cc1ccc(C/C(O)=C/c2ccco2)cc1", "enthalpy_above_the_lowest_of_these_kcal_per_mol": 0.0}
{"isomer": "Cc1ccc(C/C(O)=C\\c2ccco2)cc1", "enthalpy_above_the_lowest_of_these_kcal_per_mol": 4.8}

C8H12O3:

{"isomer": "C=C[C@H](C=O)O[C@H]1CCCO1", "enthalpy_above_the_lowest_of_these_kcal_per_mol": 0.0}
{"isomer": "C=C[C@H](C=O)O[C@@H]1CCCO1", "enthalpy_above_the_lowest_of_these_kcal_per_mol": 1.2}